Relaxed molecules, calculated positions (nm). Atoms in no particular order

{"atoms": ["H", "H", "O", "O", "H", "H", "H", "C", "H", "H", "H", "N", "H", "C", "Si", "C"],
 "positions": [[0.0427, -0.1985, -0.1185], [-0.1649, 0.1241, 0.0392], [0.1732, 0.0905, 0.2006], [-0.0341, 0.0067, 0.2005], [0.1375, 0.1305, 0.2808], [0.1934, -0.13, 0.0575], [-0.2219, -0.0808, -0.1946], [0.0744, 0.0152, 0.1486], [-0.0592, -0.1767, 0.0222], [-0.03, 0.0391, -0.2701], [-0.1718, 0.2167, -0.0988], [-0.1327, 0.1346, -0.0557], [0.1729, 0.0148, -0.0377], [0.0035, -0.1235, -0.0494], [-0.1023, -0.0058, -0.1491], [0.1191, -0.0569, 0.0245]]}

Bonds of each atom but hydrogen, with their lengths:
O3: H5 0.0965, C8 0.1347
O4: C8 0.1206
C8: O3 0.1347, O4 0.1206, C16 0.1503
N12: H2 0.1008, H11 0.1006, Si15 0.1713
C14: H1 0.1093, H9 0.1090, Si15 0.1870, C16 0.1525
Si15: H7 0.1483, H10 0.1479, N12 0.1713, C14 0.1870
C16: H6 0.1093, C8 0.1503, H13 0.1091, C14 0.1525

Double bond: O4=C8

SMILES: N[SiH2]CCC(=O)O

Atoms in the order of the SMILES: N12, Si15, C14, C16, C8, O4, O3


{"atoms": ["H", "C", "C", "C", "C", "F", "C", "H", "F", "H", "C", "H", "H", "H", "O", "O", "F", "H"],
 "positions": [[-0.1164, 0.1221, 0.109], [-0.2369, -0.0435, 0.0649], [-0.1283, 0.0537, 0.0252], [0.3529, -0.0018, -0.057], [0.2435, 0.0481, -0.0491], [-0.356, 0.0179, 0.0627], [0.0065, -0.0085, -0.011], [-0.1647, 0.1095, -0.0608], [-0.2206, -0.0931, 0.1871], [-0.0594, -0.1531, -0.12], [0.1092, 0.1031, -0.034], [0.1334, -0.1217, 0.0771], [0.4498, -0.044, -0.0662], [0.1073, 0.1707, 0.0514], [0.0436, -0.0912, 0.0953], [0.001, -0.0794, -0.132], [-0.246, -0.1481, -0.0195], [0.081, 0.1592, -0.1231]]}

Bonds of each atom but hydrogen, with their lengths:
C2: C3 0.1511, F6 0.1340, F9 0.1329, F17 0.1347
C3: H1 0.1088, C2 0.1511, C7 0.1528, H8 0.1088
C4: C5 0.1205, H13 0.1061
C5: C4 0.1205, C11 0.1459
F6: C2 0.1340
C7: C3 0.1528, C11 0.1534, O15 0.1397, O16 0.1403
F9: C2 0.1329
C11: C5 0.1459, C7 0.1534, H14 0.1089, H18 0.1090
O15: C7 0.1397, H12 0.0966
O16: C7 0.1403, H10 0.0960
F17: C2 0.1347

Triple bond: C4#C5

SMILES: C#CCC(O)(O)CC(F)(F)F

Atoms in the order of the SMILES: C4, C5, C11, C7, O16, O15, C3, C2, F9, F17, F6


{"atoms": ["C", "H", "H", "H", "H", "H", "H", "C", "C", "O", "H", "H", "H", "O", "H", "H", "H", "C", "H", "O", "C", "N", "S"],
 "positions": [[0.042, 0.0444, -0.0561], [-0.2264, 0.2831, -0.0553], [-0.35, 0.1582, -0.0253], [0.0175, -0.3251, 0.0948], [0.1223, 0.0549, -0.2294], [0.0694, 0.132, 0.1422], [0.2058, -0.2031, 0.1211], [0.1554, -0.05, -0.0172], [0.1169, -0.146, 0.0947], [-0.1867, -0.0202, 0.1262], [0.0846, -0.0909, 0.1834], [-0.2063, 0.1189, -0.1238], [-0.0768, -0.197, 0.0593], [0.1916, -0.1245, -0.1323], [0.2425, 0.0093, 0.0115], [0.0194, 0.2463, 0.0168], [0.1306, -0.1999, -0.131], [-0.2441, 0.1769, -0.0398], [-0.0452, -0.0182, -0.0778], [0.0779, 0.1182, -0.1717], [0.0073, 0.1443, 0.0534], [0.0148, -0.2378, 0.0442], [-0.1629, 0.1263, 0.1118]]}

Bonds of each atom but hydrogen, with their lengths:
C1: C8 0.1526, H19 0.1095, O20 0.1418, C21 0.1522
C8: C1 0.1526, C9 0.1524, O14 0.1418, H15 0.1092
C9: H7 0.1089, C8 0.1524, H11 0.1093, N22 0.1463
O10: S23 0.1491
O14: C8 0.1418, H17 0.0970
C18: H2 0.1088, H3 0.1085, H12 0.1089, S23 0.1793
O20: C1 0.1418, H5 0.0965
C21: C1 0.1522, H6 0.1091, H16 0.1090, S23 0.1808
N22: H4 0.1009, C9 0.1463, H13 0.1014
S23: O10 0.1491, C18 0.1793, C21 0.1808

Double bond: O10=S23

SMILES: C[S@@](=O)C[C@@H](O)[C@H](O)CN

Atoms in the order of the SMILES: C18, S23, O10, C21, C1, O20, C8, O14, C9, N22


{"atoms": ["O", "O", "C", "H", "H", "H", "H", "H", "C", "H", "C", "H", "C", "P", "O", "H", "H", "O", "C"],
 "positions": [[-0.1839, -0.0633, -0.19], [-0.333, 0.0336, -0.0028], [0.0307, 0.1127, -0.0812], [0.0276, 0.2013, -0.1443], [-0.0812, -0.1699, 0.0498], [-0.389, 0.0545, -0.078], [0.0482, 0.0165, 0.1855], [0.2234, 0.0206, 0.1926], [0.1419, -0.228, 0.0052], [0.1267, 0.219, 0.078], [0.1387, 0.0106, 0.1249], [0.2352, 0.1297, -0.028], [0.1432, -0.1211, 0.0613], [-0.193, -0.0191, -0.0514], [-0.1679, -0.1279, 0.0597], [0.0469, 0.0259, -0.1449], [0.1437, -0.3222, -0.044], [-0.0971, 0.1017, -0.0159], [0.1391, 0.1255, 0.0236]]}

Bonds of each atom but hydrogen, with their lengths:
O1: P14 0.1458
O2: H6 0.0961, P14 0.1573
C3: H4 0.1088, H16 0.1089, O18 0.1439, C19 0.1513
C9: C13 0.1207, H17 0.1063
C11: H7 0.1091, H8 0.1089, C13 0.1463, C19 0.1532
C13: C9 0.1207, C11 0.1463
P14: O1 0.1458, O2 0.1573, O15 0.1575, O18 0.1583
O15: H5 0.0968, P14 0.1575
O18: C3 0.1439, P14 0.1583
C19: C3 0.1513, H10 0.1089, C11 0.1532, H12 0.1092

Double bond: O1=P14
Triple bond: C9#C13

SMILES: C#CCCCOP(=O)(O)O

Atoms in the order of the SMILES: C9, C13, C11, C19, C3, O18, P14, O1, O2, O15


{"atoms": ["C", "H", "F", "H", "H", "C", "C", "F", "C", "H", "F", "H", "O", "C"],
 "positions": [[0.0846, 0.1016, 0.0627], [-0.1086, 0.1883, 0.0415], [-0.1751, -0.1444, -0.0345], [-0.1103, 0.0378, 0.1345], [0.2262, -0.0604, 0.0434], [-0.0543, 0.1287, 0.1145], [0.058, -0.1219, -0.0605], [-0.0913, -0.1748, -0.2303], [-0.0787, -0.1031, -0.1182], [0.1039, -0.2157, -0.0884], [-0.1053, 0.024, -0.1493], [-0.0446, 0.1875, 0.2054], [0.1703, 0.1874, 0.0641], [0.1249, -0.0348, 0.0152]]}

Bonds of each atom but hydrogen, with their lengths:
C1: C6 0.1507, O13 0.1213, C14 0.1500
F3: C9 0.1342
C6: C1 0.1507, H2 0.1088, H4 0.1086, H12 0.1087
C7: C9 0.1496, H10 0.1081, C14 0.1334
F8: C9 0.1337
C9: F3 0.1342, C7 0.1496, F8 0.1337, F11 0.1335
F11: C9 0.1335
O13: C1 0.1213
C14: C1 0.1500, H5 0.1082, C7 0.1334

Double bonds: C1=O13, C7=C14

SMILES: CC(=O)/C=C\C(F)(F)F

Atoms in the order of the SMILES: C6, C1, O13, C14, C7, C9, F11, F8, F3


{"atoms": ["C", "O", "O", "C", "C", "H", "F", "F", "C", "F", "H", "H", "C", "C", "C", "H", "H", "H", "H", "H", "H", "C"],
 "positions": [[-0.0664, -0.0637, -0.0004], [-0.2907, -0.1635, -0.0117], [0.0455, -0.0512, -0.0877], [-0.0295, -0.1128, 0.1365], [0.109, 0.1588, 0.0102], [-0.2896, -0.0071, -0.1561], [0.1293, 0.3904, -0.0154], [0.2665, 0.2934, 0.1181], [-0.274, -0.1136, -0.1451], [0.2886, 0.2691, -0.0949], [0.038, 0.1591, 0.0913], [-0.1171, -0.2581, -0.0895], [0.1984, 0.2769, 0.0037], [0.1204, 0.06, -0.0788], [0.0931, -0.1482, 0.174], [-0.1177, 0.0327, 0.007], [0.1773, -0.1406, 0.1068], [0.1957, 0.0621, -0.1562], [-0.3156, -0.1766, -0.2226], [0.1117, -0.1851, 0.2738], [-0.1131, -0.1212, 0.2047], [-0.1598, -0.1609, -0.0677]]}

Bonds of each atom but hydrogen, with their lengths:
C1: O3 0.1425, C4 0.1500, H16 0.1095, C22 0.1507
O2: C9 0.1434, C22 0.1424
O3: C1 0.1425, C14 0.1344
C4: C1 0.1500, C15 0.1330, H21 0.1082
C5: H11 0.1078, C13 0.1483, C14 0.1335
F7: C13 0.1342
F8: C13 0.1342
C9: O2 0.1434, H6 0.1082, H19 0.1082, C22 0.1458
F10: C13 0.1339
C13: C5 0.1483, F7 0.1342, F8 0.1342, F10 0.1339
C14: O3 0.1344, C5 0.1335, H18 0.1080
C15: C4 0.1330, H17 0.1080, H20 0.1080
C22: C1 0.1507, O2 0.1424, C9 0.1458, H12 0.1084

Double bonds: C4=C15, C5=C14

SMILES: C=C[C@@H](O/C=C/C(F)(F)F)[C@@H]1CO1

Atoms in the order of the SMILES: C15, C4, C1, O3, C14, C5, C13, F10, F7, F8, C22, C9, O2


{"atoms": ["C", "C", "H", "C", "H", "H", "C", "H", "C", "C", "F", "H", "H", "C", "H", "C", "F", "H", "H", "H", "C"],
 "positions": [[0.2524, 0.1491, 0.1341], [-0.1762, -0.2801, -0.1505], [0.0181, -0.1341, -0.0374], [-0.1793, -0.1422, -0.1068], [0.1508, 0.34, 0.1622], [0.3479, 0.1012, 0.1513], [-0.0741, -0.0789, -0.0508], [-0.0031, 0.234, 0.0733], [-0.0803, 0.0591, -0.0088], [-0.2812, -0.3422, -0.206], [0.275, 0.2986, 0.3114], [-0.2723, -0.088, -0.1206], [0.1719, -0.0221, 0.0507], [0.1517, 0.0808, 0.0773], [-0.0831, -0.3339, -0.1367], [0.019, 0.1312, 0.0482], [0.342, 0.3634, 0.1141], [-0.375, -0.2905, -0.2207], [-0.1752, 0.1088, -0.0252], [-0.2754, -0.4453, -0.2377], [0.2462, 0.2907, 0.1784]]}

Bonds of each atom but hydrogen, with their lengths:
C1: H6 0.1082, C14 0.1343, C21 0.1485
C2: C4 0.1447, C10 0.1340, H15 0.1084
C4: C2 0.1447, C7 0.1349, H12 0.1085
C7: H3 0.1083, C4 0.1349, C9 0.1444
C9: C7 0.1444, C16 0.1353, H19 0.1084
C10: C2 0.1340, H18 0.1081, H20 0.1080
F11: C21 0.1363
C14: C1 0.1343, H13 0.1082, C16 0.1449
C16: H8 0.1081, C9 0.1353, C14 0.1449
F17: C21 0.1364
C21: C1 0.1485, H5 0.1086, F11 0.1363, F17 0.1364

Double bonds: C1=C14, C2=C10, C4=C7, C9=C16

SMILES: C=C/C=C/C=C\C=C/C(F)F

Atoms in the order of the SMILES: C10, C2, C4, C7, C9, C16, C14, C1, C21, F11, F17


{"atoms": ["C", "H", "C", "H", "C", "C", "C", "C", "H", "H", "Cl", "H", "H", "C", "C", "H", "H", "C", "C", "H", "H", "O", "C", "C", "H", "H", "C", "C", "H"],
 "positions": [[0.1475, -0.0984, 0.1762], [0.2917, -0.1931, 0.0501], [-0.0793, -0.0565, 0.1002], [0.3126, -0.2273, 0.2219], [0.1159, -0.0417, 0.3], [-0.0922, 0.235, -0.2273], [-0.1828, -0.0634, -0.0095], [0.0499, -0.1046, 0.0776], [0.1921, -0.0354, 0.3765], [-0.1964, -0.1671, -0.0407], [-0.0296, 0.2698, -0.4877], [-0.1408, 0.2045, -0.0213], [-0.0748, -0.0091, -0.4621], [-0.0117, 0.007, 0.3236], [-0.109, -0.0005, 0.2238], [0.3623, 0.0248, 0.1107], [-0.0361, 0.0507, 0.4193], [-0.145, 0.0193, -0.13], [-0.0898, 0.0368, -0.3654], [-0.2786, -0.0292, 0.0299], [-0.079, 0.3418, -0.2178], [0.3857, -0.049, 0.1672], [-0.0737, 0.1737, -0.3507], [-0.1256, -0.0394, -0.2546], [0.0747, -0.1471, -0.0191], [-0.1386, -0.1463, -0.2659], [-0.1274, 0.1573, -0.1179], [0.2866, -0.1495, 0.1503], [-0.2086, 0.0373, 0.2428]]}

Bonds of each atom but hydrogen, with their lengths:
C1: C5 0.1398, C8 0.1389, C28 0.1504
C3: C7 0.1510, C8 0.1397, C15 0.1389
C5: C1 0.1398, H9 0.1082, C14 0.1386
C6: H21 0.1080, C23 0.1390, C27 0.1387
C7: C3 0.1510, H10 0.1091, C18 0.1510, H20 0.1091
C8: C1 0.1389, C3 0.1397, H25 0.1085
Cl11: C23 0.1731
C14: C5 0.1386, C15 0.1396, H17 0.1080
C15: C3 0.1389, C14 0.1396, H29 0.1082
C18: C7 0.1510, C24 0.1391, C27 0.1396
C19: H13 0.1081, C23 0.1386, C24 0.1392
O22: H16 0.0958, C28 0.1422
C23: C6 0.1390, Cl11 0.1731, C19 0.1386
C24: C18 0.1391, C19 0.1392, H26 0.1083
C27: C6 0.1387, H12 0.1083, C18 0.1396
C28: C1 0.1504, H2 0.1094, H4 0.1089, O22 0.1422

Aromatic bonds: C1:C5, C1:C8, C3:C8, C3:C15, C5:C14, C6:C23, C6:C27, C14:C15, C18:C24, C18:C27, C19:C23, C19:C24

SMILES: OCc1cccc(Cc2ccc(Cl)cc2)c1

Atoms in the order of the SMILES: O22, C28, C1, C5, C14, C15, C3, C7, C18, C27, C6, C23, Cl11, C19, C24, C8